# Conformers of CS[C@@H]1CC[C@@H](C(C)=O)C1=O (calculated, isolated molecules, atoms numbered as in the SMILES, hydrogens last, machine-learned potential, ±0.1 kcal/mol)

conformer	shape	relative energy (kcal/mol)
1	C1-S2-C3-C4 -180°; C5-C6-C7-C8 -166°	0.00
2	C1-S2-C3-C4 -169°; C5-C6-C7-C8 -164°	2.32
3	C1-S2-C3-C4 -169°; C5-C6-C7-C8 -166°	2.33
4	C1-S2-C3-C4 72°; C5-C6-C7-C8 -164°	3.02
5	C1-S2-C3-C4 -70°; C5-C6-C7-C8 -167°	3.19